Binding of pairs of molecules, computed (isolated molecules, best geometry found, against the relaxed molecules far apart, ±0.4 kJ/mol)

pair: interaction energy (kJ/mol) | closest contact
C=CCP(C)C with ethane, CC: -7.8 | H···H 2.51 Å
C[C@@H](O)[C@@H](O)S with 2-pyridone, O=c1cccc[nH]1: -44.1 | H···O 1.74 Å
N#CCC(=N)O with N-methylacetamide, CNC(C)=O: -52.4 | H···O 1.67 Å